Enthalpies of isomers (computed, gas phase, 298.15 K)

C8H15NSi (±0.8 kJ/mol)

isomer                        relative enthalpy (kJ/mol)
C=C[C@@H](N/C=C/[SiH3])C1CC1  0
C=C[C@@H](N/C=C\[SiH3])C1CC1  6

C2H6FNSi (±0.6 kJ/mol)

isomer         relative enthalpy (kJ/mol)
FC/N=C/[SiH3]  0
FC/N=C\[SiH3]  5

C18H29NO3S2 (±1.4 kJ/mol)

isomer                                                     relative enthalpy (kJ/mol)
O=C(O)/C=C/[C@@]1(NCC[C@@H]2CCO[C@@H]3CSCC[C@@H]3C2)CCSC1  0
O=C(O)/C=C/[C@@]1(NCC[C@H]2CCO[C@H]3CSCC[C@@H]3C2)CCSC1    6
O=C(O)/C=C\[C@@]1(NCC[C@@H]2CCO[C@@H]3CSCC[C@@H]3C2)CCSC1  12
O=C(O)/C=C\[C@@]1(NCC[C@@H]2CCO[C@H]3CSCC[C@H]3C2)CCSC1    22

C6HF7N2O3 (±1.2 kJ/mol)

isomer                             relative enthalpy (kJ/mol)
Fc1noc(/C=N/OC(F)(F)F)c1OC(F)(F)F  0
Fc1noc(/C=N\OC(F)(F)F)c1OC(F)(F)F  4